**Computed reaction enthalpies from bond strengths (isolated molecules, 298.15 K, bond dissociation enthalpies in kJ/mol, from a machine-learned potential, ±2 kJ/mol)**

CSC1NCCC1N + chlorine (ClCl) -> CSC1NCCC1Cl + NCl: ΔH -9.3 kJ/mol
  broken: C-N in CSC1NCCC1N 352.0, Cl-Cl in chlorine (ClCl) 242.0
  formed: C-Cl in CSC1NCCC1Cl 346.9, N-Cl in NCl 256.4

CSC1NCCCS1 + hydrogen ([H][H]) -> C1CNCSC1 + methanethiol (CS): ΔH -40.7 kJ/mol
  broken: C-S in CSC1NCCCS1 262.7, H-H in hydrogen ([H][H]) 435.4
  formed: C-H in C1CNCSC1 378.5, S-H in methanethiol (CS) 360.3